**Computed tautomers (gas phase, 298.15 K, ±1.5 to 4 kJ/mol)**

{"tautomer_a": "NC(=O)n1nnc2c1CC(O)(OC(F)(F)F)CC2", "tautomer_b": "N=C(O)n1nnc2c1CC(O)(OC(F)(F)F)CC2", "delta_h_a_to_b_kj_per_mol": 68.5, "delta_g_a_to_b_kj_per_mol": 71.0}
{"tautomer_a": "NC(=O)n1nncc1F", "tautomer_b": "N=C(O)n1nncc1F", "delta_h_a_to_b_kj_per_mol": 66.6, "delta_g_a_to_b_kj_per_mol": 69.2}
{"tautomer_a": "NC(C(=NO)S(=O)(=O)Nc1cccnc1)C1CCCCOC1", "tautomer_b": "NC(C1CCCCOC1)C(N=O)S(=O)(=O)Nc1cccnc1", "delta_h_a_to_b_kj_per_mol": 87.5, "delta_g_a_to_b_kj_per_mol": 82.6}
{"tautomer_a": "NC(C=O)c1ccoc1", "tautomer_b": "NC(=CO)c1ccoc1", "delta_h_a_to_b_kj_per_mol": 2.7, "delta_g_a_to_b_kj_per_mol": 4.2}
{"tautomer_a": "NC(C=O)c1ccoc1", "tautomer_b": "N=C(CO)c1ccoc1", "delta_h_a_to_b_kj_per_mol": -3.9, "delta_g_a_to_b_kj_per_mol": -2.4}
{"tautomer_a": "NC(C=O)c1nnno1", "tautomer_b": "N=C(C=O)C1N=NNO1", "delta_h_a_to_b_kj_per_mol": 134.0, "delta_g_a_to_b_kj_per_mol": 136.1}
{"tautomer_a": "NC(C=O)c1nnno1", "tautomer_b": "NC(C=O)=C1N=NNO1", "delta_h_a_to_b_kj_per_mol": 103.9, "delta_g_a_to_b_kj_per_mol": 106.1}
{"tautomer_a": "NC(C=O)c1nnno1", "tautomer_b": "N=C(CO)c1nnno1", "delta_h_a_to_b_kj_per_mol": 12.6, "delta_g_a_to_b_kj_per_mol": 13.2}
{"tautomer_a": "NC(C=O)c1nnno1", "tautomer_b": "N=C(C=O)C1=NNNO1", "delta_h_a_to_b_kj_per_mol": 148.7, "delta_g_a_to_b_kj_per_mol": 150.7}
{"tautomer_a": "NC(Cl)c1cc(C(=O)Nc2ccccc2)ncn1", "tautomer_b": "NC(Cl)c1cc(C(O)=Nc2ccccc2)ncn1", "delta_h_a_to_b_kj_per_mol": 51.1, "delta_g_a_to_b_kj_per_mol": 51.2}
{"tautomer_a": "NC(F)c1[nH]nnc1Cl", "tautomer_b": "NC(F)c1n[nH]nc1Cl", "delta_h_a_to_b_kj_per_mol": -13.5, "delta_g_a_to_b_kj_per_mol": -13.6}
{"tautomer_a": "NC(F)c1[nH]nnc1Cl", "tautomer_b": "NC(F)c1nn[nH]c1Cl", "delta_h_a_to_b_kj_per_mol": 4.7, "delta_g_a_to_b_kj_per_mol": 4.3}
{"tautomer_a": "NC(O)(C=NO)c1cc([N+](=O)[O-])cnn1", "tautomer_b": "NC(O)(CN=O)c1cc([N+](=O)[O-])cnn1", "delta_h_a_to_b_kj_per_mol": 58.5, "delta_g_a_to_b_kj_per_mol": 58.2}
{"tautomer_a": "NC(O)c1c[nH]nn1", "tautomer_b": "NC(O)c1cn[nH]n1", "delta_h_a_to_b_kj_per_mol": -9.8, "delta_g_a_to_b_kj_per_mol": -10.4}
{"tautomer_a": "NC(O)c1c[nH]nn1", "tautomer_b": "NC(O)c1cnn[nH]1", "delta_h_a_to_b_kj_per_mol": 5.7, "delta_g_a_to_b_kj_per_mol": 6.0}
{"tautomer_a": "NC(O)c1cn(C(=O)NC(=O)c2ncc[nH]2)nn1", "tautomer_b": "NC(O)c1cn(C(O)=NC(=O)C2N=CC=N2)nn1", "delta_h_a_to_b_kj_per_mol": 156.2, "delta_g_a_to_b_kj_per_mol": 157.1}
{"tautomer_a": "NC(O)c1cn(C(=O)NC(=O)c2ncc[nH]2)nn1", "tautomer_b": "NC(O)c1cn(C(=O)NC(=O)C2N=CC=N2)nn1", "delta_h_a_to_b_kj_per_mol": 112.3, "delta_g_a_to_b_kj_per_mol": 111.4}
{"tautomer_a": "NC(O)c1cn(C(=O)NC(=O)c2ncc[nH]2)nn1", "tautomer_b": "NC(O)c1cn(C(=O)N=C(O)c2ncc[nH]2)nn1", "delta_h_a_to_b_kj_per_mol": 43.2, "delta_g_a_to_b_kj_per_mol": 45.7}
{"tautomer_a": "NC(O)c1cn(C(=O)NC(=O)c2ncc[nH]2)nn1", "tautomer_b": "NC(O)c1cn(C(O)=NC(O)=C2N=CC=N2)nn1", "delta_h_a_to_b_kj_per_mol": 159.5, "delta_g_a_to_b_kj_per_mol": 161.3}
{"tautomer_a": "NC(OC(=O)n1cnnc1)c1n[nH]c2c1ccc1cccnc12", "tautomer_b": "NC(OC(=O)n1cnnc1)c1nnc2c1ccc1ccc[nH]c12", "delta_h_a_to_b_kj_per_mol": 93.8, "delta_g_a_to_b_kj_per_mol": 93.9}
{"tautomer_a": "NC(OC(=O)n1cnnc1)c1n[nH]c2c1ccc1cccnc12", "tautomer_b": "NC(OC(=O)n1cnnc1)c1[nH]nc2c1ccc1cccnc12", "delta_h_a_to_b_kj_per_mol": 30.1, "delta_g_a_to_b_kj_per_mol": 31.0}
{"tautomer_a": "NC(OCCCCl)Sc1ncn[nH]1", "tautomer_b": "NC(OCCCCl)Sc1nc[nH]n1", "delta_h_a_to_b_kj_per_mol": 11.2, "delta_g_a_to_b_kj_per_mol": 11.4}
{"tautomer_a": "NC(OCCCCl)Sc1ncn[nH]1", "tautomer_b": "NC(OCCCCl)Sc1nnc[nH]1", "delta_h_a_to_b_kj_per_mol": 15.2, "delta_g_a_to_b_kj_per_mol": 17.6}